Effects of one substituent, computed (gas phase, 298.15 K, from a machine-learned potential, ±1.9 kJ/mol)

Addition of methanol to the carbonyl group with CO

| substituent | molecule | product | reaction enthalpy (kJ/mol) |
| --- | --- | --- | --- |
| ethynyl | C#Cc1cccc(C(=O)COC(C)=O)c1 | C#Cc1cccc(C(O)(COC(C)=O)OC)c1 | -42.3 |
| ethyl | CCc1cccc(C(=O)COC(C)=O)c1 | CCc1cccc(C(O)(COC(C)=O)OC)c1 | -41.9 |
| tert-butyl | CC(=O)OCC(=O)c1cccc(C(C)(C)C)c1 | COC(O)(COC(C)=O)c1cccc(C(C)(C)C)c1 | -41.5 |
| methylsulfonyl | CC(=O)OCC(=O)c1cccc(S(C)(=O)=O)c1 | COC(O)(COC(C)=O)c1cccc(S(C)(=O)=O)c1 | -40.6 |
| acetoxy | CC(=O)OCC(=O)c1cccc(OC(C)=O)c1 | COC(O)(COC(C)=O)c1cccc(OC(C)=O)c1 | -40.1 |
| methoxy | COc1cccc(C(=O)COC(C)=O)c1 | COc1cccc(C(O)(COC(C)=O)OC)c1 | -39.1 |
| dimethylamino | CC(=O)OCC(=O)c1cccc(N(C)C)c1 | COC(O)(COC(C)=O)c1cccc(N(C)C)c1 | -38.5 |
| carboxy | CC(=O)OCC(=O)c1cccc(C(=O)O)c1 | COC(O)(COC(C)=O)c1cccc(C(=O)O)c1 | -38.3 |
| acetamido | CC(=O)Nc1cccc(C(=O)COC(C)=O)c1 | COC(O)(COC(C)=O)c1cccc(NC(C)=O)c1 | -37.4 |
| aminomethyl | CC(=O)OCC(=O)c1cccc(CN)c1 | COC(O)(COC(C)=O)c1cccc(CN)c1 | -37.0 |
| methyl | CC(=O)OCC(=O)c1cccc(C)c1 | COC(O)(COC(C)=O)c1cccc(C)c1 | -30.6 |
| cyclopropyl | CC(=O)OCC(=O)c1cccc(C2CC2)c1 | COC(O)(COC(C)=O)c1cccc(C2CC2)c1 | -29.2 |

Bond dissociation enthalpy

| substituent | molecule | product | bond dissociation enthalpy (kJ/mol) |
| --- | --- | --- | --- |
| bromo | CP(C)CCCBr | CP(C)C[CH]CBr + [H] | 395.7 |
| methylsulfinyl | CP(C)CCCS(C)=O | CP(C)C[CH]CS(C)=O + [H] | 399.9 |
| hydroxymethyl | CP(C)CCCCO | CP(C)C[CH]CCO + [H] | 403.2 |
| 2-hydroxyethyl | CP(C)CCCCCO | CP(C)C[CH]CCCO + [H] | 405.8 |
| H | CCCP(C)C | C[CH]CP(C)C + [H] | 405.9 |
| vinyl | C=CCCCP(C)C | C=CC[CH]CP(C)C + [H] | 407.0 |
| chloromethyl | CP(C)CCCCCl | CP(C)C[CH]CCCl + [H] | 407.5 |
| formyl | CP(C)CCCC=O | CP(C)C[CH]CC=O + [H] | 409.7 |

| substituent | molecule | product | bond dissociation enthalpy (kJ/mol) |
| --- | --- | --- | --- |
| trimethylsilyl | CC(=O)OC[Si](C)(C)C | C[C]=O + C[Si](C)(C)C[O] | 379.4 |
| dimethylamino | CC(=O)OCN(C)C | C[C]=O + CN(C)C[O] | 415.5 |
| methoxymethyl | COCCOC(C)=O | COCC[O] + C[C]=O | 416.7 |
| chloromethyl | CC(=O)OCCCl | C[C]=O + [O]CCCl | 416.8 |
| ethyl | CCCOC(C)=O | CCC[O] + C[C]=O | 418.0 |
| allyl | C=CCCOC(C)=O | C=CCC[O] + C[C]=O | 418.3 |
| 4-chlorophenyl | CC(=O)OCc1ccc(Cl)cc1 | C[C]=O + [O]Cc1ccc(Cl)cc1 | 418.6 |
| methyl | ethyl acetate (CCOC(C)=O) | CC[O] + C[C]=O | 418.6 |
| oxiranyl | CC(=O)OCC1CO1 | C[C]=O + [O]CC1CO1 | 419.2 |
| 4-fluorophenyl | CC(=O)OCc1ccc(F)cc1 | C[C]=O + [O]Cc1ccc(F)cc1 | 419.6 |
| fluoromethyl | CC(=O)OCCF | C[C]=O + [O]CCF | 420.4 |
| acetamido | CC(=O)NCOC(C)=O | CC(=O)NC[O] + C[C]=O | 422.3 |